Reaction thermochemistry, computed (isolated molecules, 298.15 K, ±0.8 kcal/mol)

reaction	ΔH (kcal/mol)	ΔG (kcal/mol)	log10 K
Cc1cc(F)on1 + toluene (Cc1ccccc1) → Fc1cc(Cc2ccccc2)no1 + methane (C)	-2.2	0.8	-0.6
Fc1cc(C(Cl)c2ccccc2)no1 + hydrogen chloride (Cl) → Fc1cc(Cc2ccccc2)no1 + chlorine (ClCl)	26.1	25.4	-18.7
Fc1cc(Cc2cccc(Cl)c2)no1 + hydrogen chloride (Cl) → Fc1cc(Cc2ccccc2)no1 + chlorine (ClCl)	29.3	28.6	-20.9
Fc1onc(Cc2ccccc2)c1Cl + hydrogen chloride (Cl) → Fc1cc(Cc2ccccc2)no1 + chlorine (ClCl)	23.5	22.7	-16.6
O=[N+]([O-])C1(Cl)CCCC(Cl)O1 + hydrogen chloride (Cl) → O=[N+]([O-])C1CCCC(Cl)O1 + chlorine (ClCl)	25.4	24.5	-17.9
O=[N+]([O-])C1OC(Cl)CCC1Cl + hydrogen chloride (Cl) → O=[N+]([O-])C1CCCC(Cl)O1 + chlorine (ClCl)	27.7	27.1	-19.9
NC1CCCC(Cl)O1 + 2 water (O) → O=[N+]([O-])C1CCCC(Cl)O1 + 3 hydrogen ([H][H])	112.9	109.4	-80.2
O=[N+]([O-])C1CCC=CO1 + hydrogen chloride (Cl) → O=[N+]([O-])C1CCCC(Cl)O1	-12.1	-1.2	0.9
O=C(CCl)N=CCF + hydrogen chloride (Cl) → CC(=O)N=CCF + chlorine (ClCl)	23.8	23.3	-17.1
CC(=O)N=CC(F)Cl + hydrogen chloride (Cl) → CC(=O)N=CCF + chlorine (ClCl)	29.2	28.5	-20.9
CC(=O)NCCF → CC(=O)N=CCF + hydrogen ([H][H])	36.7	28.0	-20.5
C=NC(C)=O + CCF → CC(=O)N=CCF + methane (C)	-4.6	-3.0	2.2
CNCSc1cc(C#N)nc([N+](=O)[O-])n1 + water (O) → CNCSc1cc(C#N)ncn1 + nitric acid (O[N+](=O)[O-])	23.9	22.6	-16.6
CNCSc1ncnc(C#N)c1[N+](=O)[O-] + water (O) → CNCSc1cc(C#N)ncn1 + nitric acid (O[N+](=O)[O-])	17.9	16.4	-12.0
CNC(Cl)Sc1cc(C#N)ncn1 + hydrogen chloride (Cl) → CNCSc1cc(C#N)ncn1 + chlorine (ClCl)	27.0	26.4	-19.3
CNCSc1ncnc(C#N)c1Cl + hydrogen chloride (Cl) → CNCSc1cc(C#N)ncn1 + chlorine (ClCl)	23.4	23.1	-17.0
CCCCC(C(N)=O)C(=O)NCSC → CSCNC(=O)C(CC1CC1)C(N)=O + hydrogen ([H][H])	36.2	28.5	-20.9
CSCN + NC(=O)C(CC1CC1)C(=O)O → CSCNC(=O)C(CC1CC1)C(N)=O + water (O)	-7.8	-6.1	4.5
CSCNC(=O)C(C)CC1CC1 + formamide (NC=O) → CSCNC(=O)C(CC1CC1)C(N)=O + methane (C)	-9.5	-7.0	5.1
CSCNC(=O)C(CC1CC1)C(=O)O + ammonia (N) → CSCNC(=O)C(CC1CC1)C(N)=O + water (O)	-3.3	-4.1	3.0
O=C(CC=NO)Nc1ccccc1 + water (O) → O=CCC(=O)Nc1ccccc1 + hydroxylamine (NO)	13.6	11.6	-8.5
O=C(CC(O)O)Nc1ccccc1 → O=CCC(=O)Nc1ccccc1 + water (O)	9.6	-2.6	1.9
O=CC(Cl)C(=O)Nc1ccccc1 + hydrogen chloride (Cl) → O=CCC(=O)Nc1ccccc1 + chlorine (ClCl)	24.8	23.9	-17.5
N#CC(O)CC(=O)Nc1ccccc1 → O=CCC(=O)Nc1ccccc1 + hydrogen cyanide (C#N)	14.5	2.6	-1.9